**Effects of one substituent, calculated (gas phase, 298.15 K, machine-learned potential, ±2 kJ/mol)**

**Bond dissociation enthalpy**

substituent: molecule; product; bond dissociation enthalpy (kJ/mol)
trifluoromethyl: CC(C)CCCCCC(F)(F)F; [CH2]CC(C)C + [CH2]CCC(F)(F)F; 372
hydroxymethyl: CC(C)CCCCCCO; [CH2]CC(C)C + [CH2]CCCO; 369
chloro: CC(C)CCCCCCl; [CH2]CC(C)C + [CH2]CCCl; 373
methoxy: COCCCCCC(C)C; [CH2]CCOC + [CH2]CC(C)C; 370
H: CCCCCC(C)C; [CH2]CC + [CH2]CC(C)C; 371
nitro: CC(C)CCCCC[N+](=O)[O-]; [CH2]CC(C)C + [CH2]CC[N+](=O)[O-]; 374
amino: CC(C)CCCCCN; [CH2]CC(C)C + [CH2]CCN; 371
carbamoyl: CC(C)CCCCCC(N)=O; [CH2]CC(C)C + [CH2]CCC(N)=O; 373
acetoxy: CC(=O)OCCCCCC(C)C; [CH2]CCOC(C)=O + [CH2]CC(C)C; 373
benzyl: CC(C)CCCCCCc1ccccc1; [CH2]CC(C)C + [CH2]CCCc1ccccc1; 372
phenyl: CC(C)CCCCCc1ccccc1; [CH2]CC(C)C + [CH2]CCc1ccccc1; 371
ethyl: CCCCCCCC(C)C; [CH2]CCCC + [CH2]CC(C)C; 371
vinyl: C=CCCCCCC(C)C; [CH2]CCC=C + [CH2]CC(C)C; 372
acetyl: CC(=O)CCCCCC(C)C; [CH2]CCC(C)=O + [CH2]CC(C)C; 371
cyclopropyl: CC(C)CCCCCC1CC1; [CH2]CC(C)C + [CH2]CCC1CC1; 371
tert-butyl: CC(C)CCCCCC(C)(C)C; [CH2]CC(C)C + [CH2]CCC(C)(C)C; 372
dimethylamino: CC(C)CCCCCN(C)C; [CH2]CC(C)C + [CH2]CCN(C)C; 370
carboxy: CC(C)CCCCCC(=O)O; [CH2]CC(C)C + [CH2]CCC(=O)O; 372
methyl: CCCCCCC(C)C; [CH2]CCC + [CH2]CC(C)C; 368
aminomethyl: CC(C)CCCCCCN; [CH2]CC(C)C + [CH2]CCCN; 370
ethynyl: C#CCCCCCC(C)C; C#CCC[CH2] + [CH2]CC(C)C; 372
bromo: CC(C)CCCCCBr; [CH2]CC(C)C + [CH2]CCBr; 373
hydroxy: CC(C)CCCCCO; [CH2]CC(C)C + [CH2]CCO; 371
methylthio: CSCCCCCC(C)C; [CH2]CCSC + [CH2]CC(C)C; 371
cyano: CC(C)CCCCCC#N; [CH2]CC(C)C + [CH2]CCC#N; 374
methoxycarbonyl: COC(=O)CCCCCC(C)C; [CH2]CCC(=O)OC + [CH2]CC(C)C; 372
formyl: CC(C)CCCCCC=O; [CH2]CC(C)C + [CH2]CCC=O; 371
fluoro: CC(C)CCCCCF; [CH2]CC(C)C + [CH2]CCF; 372
isopropyl: CC(C)CCCCCC(C)C; [CH2]CC(C)C + [CH2]CCC(C)C; 369
acetamido: CC(=O)NCCCCCC(C)C; [CH2]CCNC(C)=O + [CH2]CC(C)C; 370
mercapto: CC(C)CCCCCS; [CH2]CC(C)C + [CH2]CCS; 370
methylsulfonyl: CC(C)CCCCCS(C)(=O)=O; [CH2]CC(C)C + [CH2]CCS(C)(=O)=O; 374

**Deprotonation enthalpy**

substituent: molecule; product; deprotonation enthalpy (kJ/mol)
chloro: CC(=O)C1CCN(Cl)C(=O)C1; CC(=O)[C-]1CCN(Cl)C(=O)C1; 1479
methyl: CC(=O)C1CCN(C)C(=O)C1; CC(=O)[C-]1CCN(C)C(=O)C1; 1503
nitro: CC(=O)C1CCN([N+](=O)[O-])C(=O)C1; CC(=O)[C-]1CCN([N+](=O)[O-])C(=O)C1; 1461
methylsulfonyl: CC(=O)C1CCN(S(C)(=O)=O)C(=O)C1; CC(=O)[C-]1CCN(S(C)(=O)=O)C(=O)C1; 1470
acetamido: CC(=O)NN1CCC(C(C)=O)CC1=O; CC(=O)NN1CC[C-](C(C)=O)CC1=O; 1481
formyl: CC(=O)C1CCN(C=O)C(=O)C1; CC(=O)[C-]1CCN(C=O)C(=O)C1; 1477
cyano: CC(=O)C1CCN(C#N)C(=O)C1; CC(=O)[C-]1CCN(C#N)C(=O)C1; 1455
H: CC(=O)C1CCNC(=O)C1; CC(=O)[C-]1CCNC(=O)C1; 1501
phenyl: CC(=O)C1CCN(c2ccccc2)C(=O)C1; CC(=O)[C-]1CCN(c2ccccc2)C(=O)C1; 1492
dimethylamino: CC(=O)C1CCN(N(C)C)C(=O)C1; CC(=O)[C-]1CCN(N(C)C)C(=O)C1; 1503
ethynyl: C#CN1CCC(C(C)=O)CC1=O; C#CN1CC[C-](C(C)=O)CC1=O; 1482
ethyl: CCN1CCC(C(C)=O)CC1=O; CCN1CC[C-](C(C)=O)CC1=O; 1503
cyclopropyl: CC(=O)C1CCN(C2CC2)C(=O)C1; CC(=O)[C-]1CCN(C2CC2)C(=O)C1; 1503
isopropyl: CC(=O)C1CCN(C(C)C)C(=O)C1; CC(=O)[C-]1CCN(C(C)C)C(=O)C1; 1503
mercapto: CC(=O)C1CCN(S)C(=O)C1; CC(=O)[C-]1CCN(S)C(=O)C1; 1486
acetyl: CC(=O)C1CCN(C(C)=O)C(=O)C1; CC(=O)[C-]1CCN(C(C)=O)C(=O)C1; 1486
trifluoromethyl: CC(=O)C1CCN(C(F)(F)F)C(=O)C1; CC(=O)[C-]1CCN(C(F)(F)F)C(=O)C1; 1475
fluoro: CC(=O)C1CCN(F)C(=O)C1; CC(=O)[C-]1CCN(F)C(=O)C1; 1475
carboxy: CC(=O)C1CCN(C(=O)O)C(=O)C1; CC(=O)[C-]1CCN(C(=O)O)C(=O)C1; 1463
bromo: CC(=O)C1CCN(Br)C(=O)C1; CC(=O)[C-]1CCN(Br)C(=O)C1; 1480
hydroxy: CC(=O)C1CCN(O)C(=O)C1; CC(=O)[C-]1CCN(O)C(=O)C1; 1484
tert-butyl: CC(=O)C1CCN(C(C)(C)C)C(=O)C1; CC(=O)[C-]1CCN(C(C)(C)C)C(=O)C1; 1505
methoxycarbonyl: COC(=O)N1CCC(C(C)=O)CC1=O; COC(=O)N1CC[C-](C(C)=O)CC1=O; 1488
hydroxymethyl: CC(=O)C1CCN(CO)C(=O)C1; CC(=O)[C-]1CCN(CO)C(=O)C1; 1491
aminomethyl: CC(=O)C1CCN(CN)C(=O)C1; CC(=O)[C-]1CCN(CN)C(=O)C1; 1494
acetoxy: CC(=O)ON1CCC(C(C)=O)CC1=O; CC(=O)ON1CC[C-](C(C)=O)CC1=O; 1488
methylthio: CSN1CCC(C(C)=O)CC1=O; CSN1CC[C-](C(C)=O)CC1=O; 1491
methoxy: CON1CCC(C(C)=O)CC1=O; CON1CC[C-](C(C)=O)CC1=O; 1495
vinyl: C=CN1CCC(C(C)=O)CC1=O; C=CN1CC[C-](C(C)=O)CC1=O; 1491
benzyl: CC(=O)C1CCN(Cc2ccccc2)C(=O)C1; CC(=O)[C-]1CCN(Cc2ccccc2)C(=O)C1; 1498
carbamoyl: CC(=O)C1CCN(C(N)=O)C(=O)C1; CC(=O)[C-]1CCN(C(N)=O)C(=O)C1; 1485
amino: CC(=O)C1CCN(N)C(=O)C1; CC(=O)[C-]1CCN(N)C(=O)C1; 1498